Vibrations, calculated (gas phase, harmonic)

**C(=C/[C@@H]1CCNCNC1)/c1ccccn1, C12H17N3**

Frequencies (harmonic, cm-1): 25, 43, 67, 113, 153, 187, 199, 249, 273, 308, 352, 374, 406, 412, 430, 508, 536, 571, 626, 635, 687, 708, 718, 736, 754, 816, 826, 847, 874, 904, 926, 944, 964, 983, 999, 1009, 1011, 1014, 1068, 1083, 1088, 1103, 1121, 1146, 1167, 1175, 1180, 1223, 1230, 1265, 1268, 1287, 1306, 1316, 1338, 1354, 1360, 1369, 1379, 1408, 1415, 1443, 1472, 1478, 1490, 1493, 1501, 1510, 1512, 1517, 1608, 1635, 1687, 2994, 3027, 3028, 3038, 3047, 3063, 3071, 3082, 3093, 3125, 3160, 3167, 3186, 3200, 3214, 3544, 3552
Zero-point energy: 175.5 kcal/mol
Entropy at 298.15 K (vibrations below 60 cm^-1 counted as 60): 476.0 J/(mol K)
Rotational constants (GHz): 1.396, 0.305, 0.272

**C(=C\[C@@H]1CCNCNC1)/c1ccccn1, C12H17N3**

Frequencies (harmonic, cm-1): 27, 48, 54, 93, 114, 158, 207, 216, 238, 340, 345, 366, 381, 408, 436, 489, 532, 543, 566, 630, 663, 707, 752, 776, 789, 841, 853, 866, 882, 904, 916, 953, 982, 985, 1004, 1009, 1010, 1042, 1068, 1083, 1101, 1112, 1118, 1143, 1164, 1183, 1200, 1207, 1245, 1264, 1272, 1282, 1290, 1322, 1332, 1337, 1360, 1366, 1368, 1382, 1413, 1422, 1466, 1481, 1487, 1503, 1508, 1510, 1520, 1527, 1613, 1635, 1706, 2966, 2999, 3015, 3030, 3043, 3052, 3078, 3084, 3088, 3144, 3150, 3167, 3184, 3199, 3214, 3523, 3555
Zero-point energy: 175.3 kcal/mol
Entropy at 298.15 K (vibrations below 60 cm^-1 counted as 60): 485.5 J/(mol K)
Rotational constants (GHz): 1.915, 0.214, 0.211

**C(=C/C1CCOCC1)/CS[C@@H]1SCCc2cnccc21, C16H21NOS2**

Frequencies (harmonic, cm-1): 18, 34, 48, 59, 64, 84, 115, 126, 150, 188, 204, 219, 247, 249, 302, 319, 341, 352, 367, 403, 418, 433, 466, 481, 502, 559, 584, 592, 604, 624, 675, 707, 736, 752, 776, 783, 803, 823, 842, 856, 864, 892, 910, 930, 934, 945, 977, 980, 991, 1002, 1003, 1029, 1030, 1044, 1075, 1106, 1125, 1149, 1158, 1169, 1176, 1197, 1200, 1204, 1208, 1218, 1222, 1248, 1266, 1271, 1272, 1283, 1294, 1303, 1327, 1328, 1345, 1346, 1371, 1374, 1388, 1393, 1424, 1435, 1447, 1457, 1474, 1483, 1487, 1491, 1502, 1511, 1524, 1614, 1640, 1696, 2971, 2977, 3025, 3030, 3034, 3041, 3046, 3059, 3077, 3078, 3084, 3096, 3102, 3107, 3109, 3120, 3128, 3155, 3157, 3164, 3194
Zero-point energy: 216.4 kcal/mol
Entropy at 298.15 K (vibrations below 60 cm^-1 counted as 60): 587.9 J/(mol K)
Rotational constants (GHz): 0.520, 0.174, 0.147

**C(=C\C1CCOCC1)/CS[C@@H]1SCCc2cnccc21, C16H21NOS2**

Frequencies (harmonic, cm-1): 16, 21, 28, 59, 71, 97, 100, 117, 153, 186, 201, 230, 248, 250, 299, 309, 341, 353, 372, 382, 401, 427, 443, 477, 482, 549, 551, 601, 630, 670, 672, 703, 719, 744, 777, 800, 817, 828, 847, 854, 858, 877, 907, 927, 934, 946, 980, 993, 997, 1000, 1011, 1029, 1038, 1062, 1074, 1108, 1134, 1147, 1161, 1170, 1180, 1183, 1196, 1210, 1215, 1217, 1233, 1250, 1271, 1274, 1279, 1287, 1298, 1322, 1329, 1332, 1344, 1345, 1351, 1373, 1376, 1388, 1412, 1424, 1449, 1464, 1474, 1485, 1489, 1493, 1502, 1512, 1526, 1615, 1642, 1711, 2973, 2976, 2983, 3028, 3032, 3047, 3054, 3060, 3078, 3082, 3083, 3096, 3108, 3110, 3111, 3116, 3119, 3154, 3165, 3174, 3192
Zero-point energy: 216.4 kcal/mol
Entropy at 298.15 K (vibrations below 60 cm^-1 counted as 60): 589.6 J/(mol K)
Rotational constants (GHz): 0.479, 0.150, 0.136

**C(=C/C1CCOCC1)/c1ccccc1, C13H16O**

Frequencies (harmonic, cm-1): 30, 50, 69, 125, 155, 206, 246, 283, 339, 397, 412, 417, 453, 477, 504, 564, 592, 626, 674, 711, 739, 783, 816, 825, 851, 860, 904, 930, 937, 988, 999, 1003, 1004, 1007, 1018, 1038, 1050, 1096, 1099, 1126, 1146, 1172, 1177, 1197, 1201, 1216, 1252, 1271, 1291, 1300, 1328, 1332, 1344, 1355, 1381, 1387, 1393, 1424, 1444, 1475, 1481, 1488, 1502, 1511, 1532, 1623, 1650, 1694, 2973, 2977, 3030, 3030, 3042, 3079, 3085, 3106, 3108, 3126, 3154, 3174, 3182, 3192, 3200, 3209
Zero-point energy: 163.9 kcal/mol
Entropy at 298.15 K (vibrations below 60 cm^-1 counted as 60): 456.0 J/(mol K)
Rotational constants (GHz): 1.490, 0.340, 0.315

**C(=C\C1CCOCC1)/c1ccccc1, C13H16O**

Frequencies (harmonic, cm-1): 14, 48, 62, 86, 155, 218, 236, 250, 318, 363, 398, 408, 449, 477, 497, 522, 590, 627, 641, 702, 759, 821, 824, 847, 857, 859, 907, 926, 934, 986, 988, 1002, 1005, 1015, 1018, 1040, 1050, 1099, 1112, 1123, 1169, 1175, 1176, 1198, 1200, 1234, 1249, 1271, 1294, 1317, 1326, 1330, 1339, 1357, 1370, 1376, 1387, 1406, 1424, 1475, 1484, 1488, 1502, 1512, 1533, 1627, 1651, 1706, 2973, 2976, 3010, 3031, 3034, 3084, 3086, 3106, 3109, 3131, 3137, 3172, 3181, 3191, 3199, 3209
Zero-point energy: 163.6 kcal/mol
Entropy at 298.15 K (vibrations below 60 cm^-1 counted as 60): 463.2 J/(mol K)
Rotational constants (GHz): 2.469, 0.236, 0.232